Bond lengths and angles, computed (gas phase, atoms numbered as in the SMILES, hydrogens last)

C=C[C@@H](O)/C=C/Cc1ccccc1:

bond: length (Å)
C1=C2: 1.330
C2-C3: 1.499
C3-O4: 1.422
C3-C5: 1.501
C5=C6: 1.333
C6-C7: 1.501
C7-C8: 1.510
C8:C9: 1.393
C9:C10: 1.392
C10:C11: 1.389
C11:C12: 1.392
C12:C13: 1.389
C13:C8: 1.395

angle: value (degrees)
C1-C2-C3: 124.6
C2-C3-O4: 108.6
C2-C3-C5: 111.1
O4-C3-C5: 110.5
C3-C5-C6: 123.5
C5-C6-C7: 124.6
C6-C7-C8: 111.0
C7-C8-C9: 121.1
C7-C8-C13: 120.1
C9-C8-C13: 118.7
C8-C9-C10: 120.7
C9-C10-C11: 120.1
C10-C11-C12: 119.6
C11-C12-C13: 120.1

Cc1cccnc1C(C)(C)C:

bond: length (Å)
C1-C2: 1.507
C2:C3: 1.392
C3:C4: 1.386
C4:C5: 1.383
C5:N6: 1.333
N6:C7: 1.339
C7-C8: 1.534
C8-C9: 1.534
C8-C10: 1.534
C8-C11: 1.530
C7:C2: 1.414

angle: value (degrees)
C1-C2-C3: 117.1
C1-C2-C7: 125.6
C3-C2-C7: 117.4
C2-C3-C4: 121.1
C3-C4-C5: 117.3
C4-C5-N6: 123.0
C5-N6-C7: 120.1
N6-C7-C8: 114.6
N6-C7-C2: 121.1
C8-C7-C2: 124.2
C7-C8-C9: 109.0
C7-C8-C10: 112.5
C7-C8-C11: 110.3
C9-C8-C10: 110.1